Proton affinities of N#Cc1cccc2cc(-c3ccccc3)[nH]c12, computed (isolated molecules, 298.15 K, ±3 kJ/mol):

ion formed                          atom  proton affinity (kJ/mol)
[NH+]#Cc1cccc2cc(-c3ccccc3)[nH]c12  N     831